**Proton affinities, computed (gas phase, 298.15 K, ±3 kJ/mol)**

**FC(F)(F)OC1CCCC(SCC2CSc3nsnc32)C1**

| ion formed | atom | proton affinity (kJ/mol) |
| --- | --- | --- |
| FC(F)(F)OC1CCCC(SCC2CSc3ns[nH+]c32)C1 | N | 900.3 |
| FC(F)(F)OC1CCCC(SCC2CSc3[nH+]snc32)C1 | N | 868.9 |
| FC(F)(F)OC1CCCC([SH+]CC2CSc3nsnc32)C1 | S | 856.9 |
| FC(F)(F)OC1CCCC(SCC2C[SH+]c3nsnc32)C1 | S | 785.7 |

**FC(F)(F)OC1CCCCC(CC2CCCC2)C1**

| ion formed | atom | proton affinity (kJ/mol) |
| --- | --- | --- |
| FC(F)(F)[OH+]C1CCCCC(CC2CCCC2)C1 | O | 740.8 |

**FC(F)(F)OC1CCCCSCS1**

| ion formed | atom | proton affinity (kJ/mol) |
| --- | --- | --- |
| FC(F)(F)OC1CCCC[SH+]CS1 | S | 835.9 |
| FC(F)(F)OC1CCCCSC[SH+]1 | S | 815.5 |

**FC(F)(F)OC1CCNc2cnoc21**

| ion formed | atom | proton affinity (kJ/mol) |
| --- | --- | --- |
| FC(F)(F)OC1CCNc2c[nH+]oc21 | N | 867.9 |
| FC(F)(F)OC1CC[NH2+]c2cnoc21 | N | 851.5 |